# Calculated reaction enthalpies from bond strengths (isolated molecules, 298.15 K, bond dissociation enthalpies in kJ/mol, ±3 kJ/mol)

COC(=O)C1CCCC(c2ccccc2)C1 + S -> COC(=O)C1CCCC(S)C1 + c1ccccc1: ΔH 23.2 kJ/mol
  broken: C-C in COC(=O)C1CCCC(c2ccccc2)C1 426.6, S-H in S 380.5
  formed: C-S in COC(=O)C1CCCC(S)C1 312.9, C-H in c1ccccc1 471.0